## Enthalpies of isomers (computed, gas phase, 298.15 K)

### C6H9NO (±0.18 kcal/mol)

{"isomer": "C#C[C@H]1NC[C@@H]1CO", "delta_h_relative_to_the_lowest_isomer_listed_kcal_per_mol": 1.1}
{"isomer": "C#C[C@H]1NC[C@H]1CO", "delta_h_relative_to_the_lowest_isomer_listed_kcal_per_mol": 0.0}

### C7H5F3O2 (±0.5 kcal/mol)

{"isomer": "FC(F)(F)[C@H]1O[C@@H]1c1ccco1", "delta_h_relative_to_the_lowest_isomer_listed_kcal_per_mol": 6.7}
{"isomer": "C#C[C@H]1COC(=O)[C@@H]1C(F)(F)F", "delta_h_relative_to_the_lowest_isomer_listed_kcal_per_mol": 0.0}

### C7H9NO (±0.4 kcal/mol)

{"isomer": "C#C[C@H](C=C)O/C=C\\N", "delta_h_relative_to_the_lowest_isomer_listed_kcal_per_mol": 43.4}
{"isomer": "C#C/C=N/CCC(C)=O", "delta_h_relative_to_the_lowest_isomer_listed_kcal_per_mol": 17.4}
{"isomer": "C=CCO/C=C\\CC#N", "delta_h_relative_to_the_lowest_isomer_listed_kcal_per_mol": 6.5}
{"isomer": "C=CO[C@H](C=C)CC#N", "delta_h_relative_to_the_lowest_isomer_listed_kcal_per_mol": 4.7}
{"isomer": "C#CC/C=C\\NC(C)=O", "delta_h_relative_to_the_lowest_isomer_listed_kcal_per_mol": 2.8}
{"isomer": "C=C[C@H](C)O/C=C/C#N", "delta_h_relative_to_the_lowest_isomer_listed_kcal_per_mol": 0.0}